Conformers (calculated, gas phase, atoms numbered as in the SMILES, hydrogens last, from a machine-learned potential, ±0.004 eV):

C1=C[C@@H]([C@H]2CO2)CO1:

{"conformer": "1", "shape": "C2-C3-C4-C5 84°", "relative_energy_ev": 0.000}
{"conformer": "2", "shape": "C2-C3-C4-C5 -149°", "relative_energy_ev": 0.026}
{"conformer": "3", "shape": "C2-C3-C4-C5 -19°", "relative_energy_ev": 0.079}

C1=C[C@@H](Cc2ccccc2)CO1:

{"conformer": "1", "shape": "C2-C3-C4-C5 179°; C3-C4-C5-C6 73°", "relative_energy_ev": 0.000}
{"conformer": "2", "shape": "C2-C3-C4-C5 -67°; C3-C4-C5-C6 99°", "relative_energy_ev": 0.001}
{"conformer": "3", "shape": "C2-C3-C4-C5 61°; C3-C4-C5-C6 96°", "relative_energy_ev": 0.023}

C1=C[C@@H](Oc2ccccc2)CO1:

{"conformer": "1", "shape": "C2-C3-O4-C5 -76°; C3-O4-C5-C6 179°", "relative_energy_ev": 0.000}
{"conformer": "2", "shape": "C2-C3-O4-C5 -173°; C3-O4-C5-C6 -3°", "relative_energy_ev": 0.004}
{"conformer": "3", "shape": "C2-C3-O4-C5 50°; C3-O4-C5-C6 25°", "relative_energy_ev": 0.097}

CC(=O)C[C@@H]1C=COC1:

{"conformer": "1", "shape": "C1-C2-C4-C5 180°; C2-C4-C5-C6 -178°", "relative_energy_ev": 0.000}
{"conformer": "2", "shape": "C1-C2-C4-C5 -177°; C2-C4-C5-C6 178°", "relative_energy_ev": 0.012}
{"conformer": "3", "shape": "C1-C2-C4-C5 168°; C2-C4-C5-C6 -67°", "relative_energy_ev": 0.023}

CC(=O)O[C@@H]1C=COC1:

{"conformer": "1", "shape": "C1-C2-O4-C5 178°; C2-O4-C5-C6 -174°", "relative_energy_ev": 0.000}
{"conformer": "2", "shape": "C1-C2-O4-C5 179°; C2-O4-C5-C6 -76°", "relative_energy_ev": 0.007}
{"conformer": "3", "shape": "C1-C2-O4-C5 -176°; C2-O4-C5-C6 64°", "relative_energy_ev": 0.147}

CN(C)[C@@H]1C=COC1:

{"conformer": "1", "shape": "C1-N2-C4-C5 51°", "relative_energy_ev": 0.000}
{"conformer": "2", "shape": "C1-N2-C4-C5 -172°", "relative_energy_ev": 0.014}
{"conformer": "3", "shape": "C1-N2-C4-C5 -52°", "relative_energy_ev": 0.051}